Conformers of NC(=O)/C=C\C=N\S, calculated (isolated molecules, atoms numbered as in the SMILES, hydrogens last, machine-learned potential, ±0.1 kcal/mol):

| conformer | shape | ΔE (kcal/mol) |
| --- | --- | --- |
| 1 | H9-N1-C2-O3 178°; N1-C2-C4-C5 -180°; C4-C5-C6-N7 180°; C6-N7-S8-H14 180° | 0.00 |
| 2 | H9-N1-C2-O3 -173°; N1-C2-C4-C5 -176°; C4-C5-C6-N7 -180°; C6-N7-S8-H14 0° | 0.08 |
| 3 | H9-N1-C2-O3 160°; N1-C2-C4-C5 -46°; C4-C5-C6-N7 177°; C6-N7-S8-H14 -180° | 2.55 |
| 4 | H9-N1-C2-O3 180°; N1-C2-C4-C5 3°; C4-C5-C6-N7 -4°; C6-N7-S8-H14 179°; hydrogen bond N1-H···N7 1.87 Å | 3.60 |